Vibrations, calculated (gas phase, harmonic)

**COC(=O)c1ncncc1Cc1ccccc1, C13H12N2O2**

Vibrational wavenumbers, cm⁻¹: 17, 32, 56, 71, 98, 120, 161, 182, 187, 247, 278, 321, 349, 381, 397, 410, 436, 472, 570, 602, 627, 654, 680, 711, 750, 760, 810, 828, 845, 860, 881, 915, 945, 955, 989, 1006, 1006, 1012, 1019, 1050, 1101, 1136, 1159, 1172, 1181, 1185, 1201, 1213, 1226, 1229, 1249, 1296, 1331, 1350, 1356, 1373, 1433, 1470, 1479, 1489, 1497, 1498, 1504, 1533, 1599, 1619, 1633, 1653, 1782, 3047, 3066, 3112, 3150, 3159, 3167, 3179, 3186, 3189, 3197, 3198, 3207
Zero-point energy: 143.7 kcal/mol
Entropy at 298.15 K (vibrations below 60 cm^-1 counted as 60): 508.6 J/(mol K)
Rotational constants (GHz): 0.699, 0.409, 0.314

**COC(=O)c1ncncc1NN, C6H8N4O2**

Vibrational wavenumbers, cm⁻¹: 48, 100, 107, 155, 166, 171, 234, 267, 281, 348, 363, 408, 461, 552, 571, 602, 663, 707, 735, 831, 832, 876, 927, 953, 982, 1011, 1119, 1142, 1172, 1185, 1215, 1231, 1266, 1325, 1360, 1366, 1434, 1470, 1488, 1498, 1506, 1510, 1608, 1618, 1697, 1738, 3066, 3148, 3184, 3203, 3218, 3485, 3552, 3585
Zero-point energy: 96.8 kcal/mol
Entropy at 298.15 K (vibrations below 60 cm^-1 counted as 60): 433.4 J/(mol K)
Rotational constants (GHz): 1.420, 0.766, 0.501

**COC(=O)c1ncnnc1N(C)C, C7H10N4O2**

Vibrational wavenumbers, cm⁻¹: 38, 82, 92, 122, 139, 144, 163, 192, 219, 239, 285, 307, 340, 374, 415, 494, 554, 564, 619, 664, 768, 796, 826, 880, 925, 979, 1010, 1090, 1112, 1126, 1139, 1160, 1165, 1185, 1214, 1240, 1269, 1307, 1351, 1439, 1453, 1459, 1480, 1491, 1497, 1502, 1506, 1507, 1514, 1536, 1538, 1610, 1777, 3028, 3035, 3066, 3109, 3113, 3118, 3148, 3165, 3186, 3223
Zero-point energy: 113.1 kcal/mol
Entropy at 298.15 K (vibrations below 60 cm^-1 counted as 60): 468.6 J/(mol K)
Rotational constants (GHz): 1.161, 0.713, 0.473

**COC(=O)c1ncno1, C4H4N2O3**

Vibrational wavenumbers, cm⁻¹: 43, 119, 154, 158, 244, 319, 391, 498, 642, 666, 812, 828, 924, 933, 970, 992, 1030, 1177, 1186, 1210, 1242, 1276, 1375, 1475, 1498, 1504, 1506, 1610, 1809, 3072, 3156, 3194, 3278
Zero-point energy: 56.2 kcal/mol
Entropy at 298.15 K (vibrations below 60 cm^-1 counted as 60): 370.2 J/(mol K)
Rotational constants (GHz): 4.989, 1.092, 0.901

**COC(=O)c1ncsc1Cc1cncc(CSc2ccccc2)c1, C18H16N2O2S2**

Vibrational wavenumbers, cm⁻¹: 16, 23, 34, 39, 55, 72, 79, 94, 107, 115, 139, 161, 187, 198, 218, 232, 284, 295, 307, 325, 339, 368, 376, 411, 417, 444, 474, 496, 511, 526, 581, 604, 622, 631, 667, 701, 706, 715, 732, 743, 762, 765, 778, 798, 829, 847, 862, 874, 890, 922, 934, 948, 958, 975, 985, 992, 1016, 1017, 1043, 1044, 1049, 1092, 1121, 1151, 1166, 1174, 1182, 1185, 1187, 1192, 1197, 1227, 1242, 1256, 1282, 1298, 1307, 1317, 1339, 1341, 1363, 1378, 1461, 1463, 1472, 1473, 1476, 1481, 1493, 1497, 1506, 1513, 1559, 1619, 1621, 1631, 1648, 1765, 3052, 3055, 3065, 3104, 3125, 3148, 3154, 3160, 3178, 3181, 3181, 3184, 3188, 3199, 3206, 3232
Zero-point energy: 192.2 kcal/mol
Entropy at 298.15 K (vibrations below 60 cm^-1 counted as 60): 644.1 J/(mol K)
Rotational constants (GHz): 0.270, 0.192, 0.180

**COC(=O)c1nn(/C=N\c2nnns2)cc1[N+](=O)[O-], C7H5N7O4S**

Vibrational wavenumbers, cm⁻¹: 16, 18, 24, 68, 70, 81, 86, 126, 145, 149, 199, 203, 249, 282, 312, 325, 372, 411, 432, 500, 544, 583, 588, 616, 640, 679, 687, 712, 734, 767, 788, 812, 846, 862, 870, 929, 975, 994, 1011, 1062, 1124, 1160, 1184, 1210, 1224, 1236, 1289, 1301, 1374, 1392, 1430, 1467, 1474, 1482, 1498, 1505, 1530, 1585, 1616, 1749, 1814, 3072, 3158, 3193, 3203, 3306
Zero-point energy: 93.4 kcal/mol
Entropy at 298.15 K (vibrations below 60 cm^-1 counted as 60): 560.1 J/(mol K)
Rotational constants (GHz): 0.771, 0.176, 0.155